Reaction thermochemistry, computed (gas phase, 298.15 K, machine-learned potential, ±3 kJ/mol)

{"reaction": "CP(CF)c1nc(CCCc2cccc(Br)c2)ccc1S + O[N+](=O)[O-] (nitric acid) ⇌ CP(CF)c1nc(CCCc2cccc(Br)c2)c([N+](=O)[O-])cc1S + O (water)", "type": "nitration of the aromatic ring with nitric acid", "heat_of_reaction_kj_per_mol": -102}
{"reaction": "CP(CF)c1nc(CCCc2cccc(Br)c2)ccc1S + Cl (hydrogen chloride) ⇌ CP(CF)c1nc(CCCc2cccc(Cl)c2)ccc1S + Br (hydrogen bromide)", "type": "exchange of bromine for chlorine", "heat_of_reaction_kj_per_mol": 7}
{"reaction": "CP(CF)c1nc(CCCc2cccc(Br)c2)ccc1S + C (methane) ⇌ CCc1ccc(S)c(P(C)CF)n1 + CCc1cccc(Br)c1", "type": "exchange of groups with methane", "heat_of_reaction_kj_per_mol": 23}
{"reaction": "CP(CF)c1nc(CCCc2cccc(Br)c2)ccc1S + ClCl (chlorine) ⇌ CP(c1nc(CCCc2cccc(Br)c2)ccc1S)C(F)Cl + Cl (hydrogen chloride)", "type": "chlorination of a saturated carbon", "heat_of_reaction_kj_per_mol": -128}
{"reaction": "CP(CF)c1nc(CCCc2cccc(Br)c2)ccc1S + ClCl (chlorine) ⇌ CP(CF)c1nc(C(Cl)CCc2cccc(Br)c2)ccc1S + Cl (hydrogen chloride)", "type": "chlorination of a saturated carbon", "heat_of_reaction_kj_per_mol": -116}
{"reaction": "CP(CF)c1nc(CCCc2cccc(Br)c2)ccc1S + ClCl (chlorine) ⇌ CP(CF)c1nc(CCCc2cccc(Br)c2)cc(Cl)c1S + Cl (hydrogen chloride)", "type": "chlorination of the aromatic ring", "heat_of_reaction_kj_per_mol": -128}
{"reaction": "CP(CF)c1nc(CCCc2cccc(Br)c2)ccc1S + ClCl (chlorine) ⇌ CP(CF)c1nc(CCCc2cccc(Br)c2Cl)ccc1S + Cl (hydrogen chloride)", "type": "chlorination of the aromatic ring", "heat_of_reaction_kj_per_mol": -114}
{"reaction": "CC(=O)c1ccc(-c2ccccc2)cn1 + C (methane) ⇌ CC (ethane) + O=Cc1ccc(-c2ccccc2)cn1", "type": "exchange of groups with methane", "heat_of_reaction_kj_per_mol": 41}
{"reaction": "CC(=O)c1ccc(-c2ccccc2)cn1 + ClCl (chlorine) ⇌ CC(=O)c1ccc(-c2ccccc2)c(Cl)n1 + Cl (hydrogen chloride)", "type": "chlorination of the aromatic ring", "heat_of_reaction_kj_per_mol": -120}
{"reaction": "CC(=O)c1ccc(-c2ccccc2)cn1 + CO (methanol) ⇌ COC(C)(O)c1ccc(-c2ccccc2)cn1", "type": "addition of methanol to the carbonyl group", "heat_of_reaction_kj_per_mol": -38}
{"reaction": "CC(=O)c1ccc(-c2ccccc2)cn1 + ClCl (chlorine) ⇌ O=C(CCl)c1ccc(-c2ccccc2)cn1 + Cl (hydrogen chloride)", "type": "chlorination of a saturated carbon", "heat_of_reaction_kj_per_mol": -102}
{"reaction": "CC(=O)c1ccc(-c2ccccc2)cn1 + NO (hydroxylamine) ⇌ CC(=NO)c1ccc(-c2ccccc2)cn1 + O (water)", "type": "oxime formation", "heat_of_reaction_kj_per_mol": -45}
{"reaction": "CC(=O)c1ccc(-c2ccccc2)cn1 + CN (methylamine) ⇌ CN=C(C)c1ccc(-c2ccccc2)cn1 + O (water)", "type": "imine formation with methylamine", "heat_of_reaction_kj_per_mol": -5}
{"reaction": "CC(=O)c1ccc(-c2ccccc2)cn1 + [H][H] (hydrogen) ⇌ CC(O)c1ccc(-c2ccccc2)cn1", "type": "hydrogenation of the C=O bond", "heat_of_reaction_kj_per_mol": -59}
{"reaction": "CC(=O)c1ccc(-c2ccccc2)cn1 + O[N+](=O)[O-] (nitric acid) ⇌ CC(=O)c1ccc(-c2ccccc2[N+](=O)[O-])cn1 + O (water)", "type": "nitration of the aromatic ring with nitric acid", "heat_of_reaction_kj_per_mol": -106}
{"reaction": "C=CCCC(OC)OC + ClCl (chlorine) ⇌ C=CC(Cl)CC(OC)OC + Cl (hydrogen chloride)", "type": "chlorination of a saturated carbon", "heat_of_reaction_kj_per_mol": -125}
{"reaction": "C=CCCC(OC)OC + Cl (hydrogen chloride) ⇌ COC(CCC(C)Cl)OC", "type": "addition of hydrogen chloride to the C=C bond", "heat_of_reaction_kj_per_mol": -74}
{"reaction": "C=CCCC(OC)OC + Cl (hydrogen chloride) ⇌ COC(CCCCCl)OC", "type": "addition of hydrogen chloride to the C=C bond", "heat_of_reaction_kj_per_mol": -58}
{"reaction": "C=CCCC(OC)OC + Br (hydrogen bromide) ⇌ COC(CCC(C)Br)OC", "type": "addition of hydrogen bromide to the C=C bond", "heat_of_reaction_kj_per_mol": -83}
{"reaction": "C=CCCC(OC)OC + C=CC=C (1,3-butadiene) ⇌ COC(CCC1CC=CCC1)OC", "type": "Diels-Alder reaction with 1,3-butadiene", "heat_of_reaction_kj_per_mol": -165}
{"reaction": "C=CCCC(OC)OC + C (methane) ⇌ C=CCC (1-butene) + COC(C)OC", "type": "exchange of groups with methane", "heat_of_reaction_kj_per_mol": 12}
{"reaction": "C=CCCC(OC)OC + ClCl (chlorine) ⇌ C=CCCC(Cl)(OC)OC + Cl (hydrogen chloride)", "type": "chlorination of a saturated carbon", "heat_of_reaction_kj_per_mol": -146}
{"reaction": "C=CCCC(OC)OC + BrBr (bromine) ⇌ COC(CCC(Br)CBr)OC", "type": "addition of bromine to the C=C bond", "heat_of_reaction_kj_per_mol": -124}
{"reaction": "C#CCC(CO)OP(=O)(O)O ⇌ C#CCC(=C)OP(=O)(O)O + O (water)", "type": "loss of water", "heat_of_reaction_kj_per_mol": 44}
{"reaction": "C#CCC(CO)OP(=O)(O)O + [H][H] (hydrogen) ⇌ C=CCC(CO)OP(=O)(O)O", "type": "hydrogenation of the C#C bond to C=C", "heat_of_reaction_kj_per_mol": -174}
{"reaction": "C#CCC(CO)OP(=O)(O)O + ClCl (chlorine) ⇌ C#CCC(OP(=O)(O)O)C(O)Cl + Cl (hydrogen chloride)", "type": "chlorination of a saturated carbon", "heat_of_reaction_kj_per_mol": -141}
{"reaction": "C#CCC(CO)OP(=O)(O)O + ClCl (chlorine) ⇌ C#CCC(Cl)(CO)OP(=O)(O)O + Cl (hydrogen chloride)", "type": "chlorination of a saturated carbon", "heat_of_reaction_kj_per_mol": -117}
{"reaction": "C#CCC(CO)OP(=O)(O)O + C (methane) ⇌ C#C (acetylene) + CCC(CO)OP(=O)(O)O", "type": "exchange of groups with methane", "heat_of_reaction_kj_per_mol": 17}
{"reaction": "C#CCC(CO)OP(=O)(O)O + O (water) ⇌ C#CCC(O)CO + O=P(O)(O)O (phosphoric acid)", "type": "hydrolysis of the phosphate", "heat_of_reaction_kj_per_mol": 12}
{"reaction": "C#CCC(CO)OP(=O)(O)O + C (methane) ⇌ C#CCC(C)OP(=O)(O)O + CO (methanol)", "type": "exchange of groups with methane", "heat_of_reaction_kj_per_mol": 31}
{"reaction": "C#CCC(CO)OP(=O)(O)O ⇌ C#CCC(C=O)OP(=O)(O)O + [H][H] (hydrogen)", "type": "loss of hydrogen from the alcohol", "heat_of_reaction_kj_per_mol": 87}
{"reaction": "CC(C)CCc1cccc(F)c1 + C (methane) ⇌ CC (ethane) + CCCCc1cccc(F)c1", "type": "exchange of groups with methane", "heat_of_reaction_kj_per_mol": 17}
{"reaction": "CC(C)CCc1cccc(F)c1 + O[N+](=O)[O-] (nitric acid) ⇌ CC(C)CCc1cc(F)cc([N+](=O)[O-])c1 + O (water)", "type": "nitration of the aromatic ring with nitric acid", "heat_of_reaction_kj_per_mol": -124}
{"reaction": "CC(C)CCc1cccc(F)c1 + ClCl (chlorine) ⇌ CC(C)CCc1cc(F)ccc1Cl + Cl (hydrogen chloride)", "type": "chlorination of the aromatic ring", "heat_of_reaction_kj_per_mol": -122}
{"reaction": "CC(C)CCc1cccc(F)c1 + ClCl (chlorine) ⇌ CC(C)(Cl)CCc1cccc(F)c1 + Cl (hydrogen chloride)", "type": "chlorination of a saturated carbon", "heat_of_reaction_kj_per_mol": -141}
{"reaction": "CC(C)CCc1cccc(F)c1 + ClCl (chlorine) ⇌ CC(C)CC(Cl)c1cccc(F)c1 + Cl (hydrogen chloride)", "type": "chlorination of a saturated carbon", "heat_of_reaction_kj_per_mol": -125}
{"reaction": "CC(C)CCc1cccc(F)c1 + ClCl (chlorine) ⇌ CC(C)CCc1cccc(F)c1Cl + Cl (hydrogen chloride)", "type": "chlorination of the aromatic ring", "heat_of_reaction_kj_per_mol": -114}
{"reaction": "CC(C)CCc1cccc(F)c1 + O[N+](=O)[O-] (nitric acid) ⇌ CC(C)CCc1cccc(F)c1[N+](=O)[O-] + O (water)", "type": "nitration of the aromatic ring with nitric acid", "heat_of_reaction_kj_per_mol": -97}
{"reaction": "CC(C)(C)Nc1ccccc1 + O[N+](=O)[O-] (nitric acid) ⇌ CC(C)(C)Nc1cccc([N+](=O)[O-])c1 + O (water)", "type": "nitration of the aromatic ring with nitric acid", "heat_of_reaction_kj_per_mol": -134}
{"reaction": "CC(C)(C)Nc1ccccc1 + ClCl (chlorine) ⇌ CC(C)(C)Nc1cccc(Cl)c1 + Cl (hydrogen chloride)", "type": "chlorination of the aromatic ring", "heat_of_reaction_kj_per_mol": -126}
{"reaction": "CC(C)(C)Nc1ccccc1 + O[N+](=O)[O-] (nitric acid) ⇌ CC(C)(C)Nc1ccc([N+](=O)[O-])cc1 + O (water)", "type": "nitration of the aromatic ring with nitric acid", "heat_of_reaction_kj_per_mol": -139}
{"reaction": "CC(C)(C)Nc1ccccc1 + ClCl (chlorine) ⇌ CC(C)(C)Nc1ccccc1Cl + Cl (hydrogen chloride)", "type": "chlorination of the aromatic ring", "heat_of_reaction_kj_per_mol": -130}
{"reaction": "CC(C)(C)Nc1ccccc1 + ClCl (chlorine) ⇌ CC(C)(CCl)Nc1ccccc1 + Cl (hydrogen chloride)", "type": "chlorination of a saturated carbon", "heat_of_reaction_kj_per_mol": -122}
{"reaction": "CC(C)(C)Nc1ccccc1 + C (methane) ⇌ CC (ethane) + CC(C)Nc1ccccc1", "type": "exchange of groups with methane", "heat_of_reaction_kj_per_mol": 11}
{"reaction": "OCC=Cc1cccc(CO)c1 + C (methane) ⇌ C=CCO (allyl alcohol) + Cc1cccc(CO)c1", "type": "exchange of groups with methane", "heat_of_reaction_kj_per_mol": 30}
{"reaction": "OCC=Cc1cccc(CO)c1 + O (water) ⇌ OCc1cccc(CC(O)CO)c1", "type": "addition of water to the C=C bond", "heat_of_reaction_kj_per_mol": -44}
{"reaction": "OCC=Cc1cccc(CO)c1 + ClCl (chlorine) ⇌ OCC=Cc1cc(Cl)cc(CO)c1 + Cl (hydrogen chloride)", "type": "chlorination of the aromatic ring", "heat_of_reaction_kj_per_mol": -122}
{"reaction": "OCC=Cc1cccc(CO)c1 + O[N+](=O)[O-] (nitric acid) ⇌ O=[N+]([O-])c1c(C=CCO)cccc1CO + O (water)", "type": "nitration of the aromatic ring with nitric acid", "heat_of_reaction_kj_per_mol": -113}
{"reaction": "OCC=Cc1cccc(CO)c1 ⇌ O=CC=Cc1cccc(CO)c1 + [H][H] (hydrogen)", "type": "loss of hydrogen from the alcohol", "heat_of_reaction_kj_per_mol": 57}
{"reaction": "OCC=Cc1cccc(CO)c1 + BrBr (bromine) ⇌ OCc1cccc(C(Br)C(Br)CO)c1", "type": "addition of bromine to the C=C bond", "heat_of_reaction_kj_per_mol": -116}
{"reaction": "OCC=Cc1cccc(CO)c1 + Cl (hydrogen chloride) ⇌ OCc1cccc(CC(Cl)CO)c1", "type": "addition of hydrogen chloride to the C=C bond", "heat_of_reaction_kj_per_mol": -65}
{"reaction": "OCC=Cc1cccc(CO)c1 ⇌ O=Cc1cccc(C=CCO)c1 + [H][H] (hydrogen)", "type": "loss of hydrogen from the alcohol", "heat_of_reaction_kj_per_mol": 58}
{"reaction": "CSC(=Cc1ccc(C#N)cc1)C1CC1 + [H][H] (hydrogen) ⇌ CSC(Cc1ccc(C#N)cc1)C1CC1", "type": "hydrogenation of the C=C bond", "heat_of_reaction_kj_per_mol": -104}
{"reaction": "CSC(=Cc1ccc(C#N)cc1)C1CC1 + C (methane) ⇌ C=C(SC)C1CC1 + Cc1ccc(C#N)cc1", "type": "exchange of groups with methane", "heat_of_reaction_kj_per_mol": 26}
{"reaction": "CSC(=Cc1ccc(C#N)cc1)C1CC1 + C=CC=C (1,3-butadiene) ⇌ CSC1(C2CC2)CC=CCC1c1ccc(C#N)cc1", "type": "Diels-Alder reaction with 1,3-butadiene", "heat_of_reaction_kj_per_mol": -141}
{"reaction": "CSC(=Cc1ccc(C#N)cc1)C1CC1 + O (water) ⇌ CSC(O)(Cc1ccc(C#N)cc1)C1CC1", "type": "addition of water to the C=C bond", "heat_of_reaction_kj_per_mol": -43}
{"reaction": "CSC(=Cc1ccc(C#N)cc1)C1CC1 + BrBr (bromine) ⇌ CSC(Br)(C1CC1)C(Br)c1ccc(C#N)cc1", "type": "addition of bromine to the C=C bond", "heat_of_reaction_kj_per_mol": -85}
{"reaction": "CSC(=Cc1ccc(C#N)cc1)C1CC1 + Br (hydrogen bromide) ⇌ CSC(C1CC1)C(Br)c1ccc(C#N)cc1", "type": "addition of hydrogen bromide to the C=C bond", "heat_of_reaction_kj_per_mol": -45}
{"reaction": "CSC(=Cc1ccc(C#N)cc1)C1CC1 + ClCl (chlorine) ⇌ CSC(=Cc1ccc(C#N)cc1)C1CC1Cl + Cl (hydrogen chloride)", "type": "chlorination of a saturated carbon", "heat_of_reaction_kj_per_mol": -113}
{"reaction": "CSC(=Cc1ccc(C#N)cc1)C1CC1 + ClCl (chlorine) ⇌ CSC(=Cc1ccc(C#N)cc1Cl)C1CC1 + Cl (hydrogen chloride)", "type": "chlorination of the aromatic ring", "heat_of_reaction_kj_per_mol": -112}